# Calculated conformers (isolated molecules, atoms numbered as in the SMILES, hydrogens last, machine-learned potential, ±0.1 kcal/mol)

## O=C(O)C[C@H]1O[C@@H]1[C@@H]1CO1

conformer: shape, relative energy (kcal/mol)
1: O1-C2-O3-H11 1°; O1-C2-C4-C5 11°; C2-C4-C5-O6 -156°; O6-C7-C8-C9 26°, 0.00
2: O1-C2-O3-H11 0°; O1-C2-C4-C5 -4°; C2-C4-C5-O6 -167°; O6-C7-C8-C9 -108°, 1.66
3: O1-C2-O3-H11 -177°; O1-C2-C4-C5 133°; C2-C4-C5-O6 65°; O6-C7-C8-C9 24°; hydrogen bond O3-H···O6 1.93 Å, 1.84
4: O1-C2-O3-H11 0°; O1-C2-C4-C5 19°; C2-C4-C5-O6 86°; O6-C7-C8-C9 -90°, 2.03
5: O1-C2-O3-H11 0°; O1-C2-C4-C5 137°; C2-C4-C5-O6 -160°; O6-C7-C8-C9 -96°, 2.59

## O=C(O)C[C@H]1O[C@H]1Cl

1: O1-C2-O3-H9 0°; O1-C2-C4-C5 -4°; C2-C4-C5-O6 -163°, 0.00
2: O1-C2-O3-H9 0°; O1-C2-C4-C5 16°; C2-C4-C5-O6 90°, 0.35
3: O1-C2-O3-H9 0°; O1-C2-C4-C5 172°; C2-C4-C5-O6 -157°, 1.29
4: O1-C2-O3-H9 1°; O1-C2-C4-C5 -139°; C2-C4-C5-O6 77°, 1.30
5: O1-C2-O3-H9 0°; O1-C2-C4-C5 -98°; C2-C4-C5-O6 -171°, 1.85

## O=C(O)C[C@H]1O[C@H]1F

1: O1-C2-O3-H9 0°; O1-C2-C4-C5 -1°; C2-C4-C5-O6 -167°, 0.00
2: O1-C2-O3-H9 0°; O1-C2-C4-C5 16°; C2-C4-C5-O6 86°, 0.28
3: O1-C2-O3-H9 0°; O1-C2-C4-C5 -143°; C2-C4-C5-O6 74°, 1.13
4: O1-C2-O3-H9 0°; O1-C2-C4-C5 175°; C2-C4-C5-O6 -161°, 1.39
5: O1-C2-O3-H9 -177°; O1-C2-C4-C5 131°; C2-C4-C5-O6 64°; hydrogen bond O3-H···O6 1.97 Å, 2.82

## O=C(O)C[C@H]1O[C@@H]1F

1: O1-C2-O3-H9 0°; O1-C2-C4-C5 -2°; C2-C4-C5-O6 -170°, 0.00
2: O1-C2-O3-H9 0°; O1-C2-C4-C5 19°; C2-C4-C5-O6 84°, 0.01
3: O1-C2-O3-H9 0°; O1-C2-C4-C5 -134°; C2-C4-C5-O6 -163°, 0.80
4: O1-C2-O3-H9 174°; O1-C2-C4-C5 -135°; C2-C4-C5-O6 -47°; hydrogen bond O3-H···O6 1.90 Å, 2.51
5: O1-C2-O3-H9 -177°; O1-C2-C4-C5 133°; C2-C4-C5-O6 65°; hydrogen bond O3-H···O6 1.95 Å, 2.59

## O=C(O)C[C@H]1O[C@H]1O

1: O1-C2-O3-H9 3°; O1-C2-C4-C5 -76°; C2-C4-C5-O6 -7°; O6-C7-O8-H14 39°; hydrogen bond O8-H···O1 1.85 Å, 0.00
2: O1-C2-O3-H9 1°; O1-C2-C4-C5 52°; C2-C4-C5-O6 -139°; O6-C7-O8-H14 116°; hydrogen bond O8-H···O1 1.93 Å, 0.76
3: O1-C2-O3-H9 0°; O1-C2-C4-C5 16°; C2-C4-C5-O6 87°; O6-C7-O8-H14 -85°, 1.50
4: O1-C2-O3-H9 1°; O1-C2-C4-C5 -137°; C2-C4-C5-O6 72°; O6-C7-O8-H14 -83°, 2.21
5: O1-C2-O3-H9 1°; O1-C2-C4-C5 -105°; C2-C4-C5-O6 -151°; O6-C7-O8-H14 110°, 2.42

## O=C(O)C[C@H]1O[C@H]1OC(F)(F)F

1: O1-C2-O3-H13 0°; O1-C2-C4-C5 -1°; C2-C4-C5-O6 -164°; O6-C7-O8-C9 -94°; C7-O8-C9-F10 177°, 0.00
2: O1-C2-O3-H13 0°; O1-C2-C4-C5 17°; C2-C4-C5-O6 89°; O6-C7-O8-C9 -93°; C7-O8-C9-F10 57°, 0.33
3: O1-C2-O3-H13 0°; O1-C2-C4-C5 -11°; C2-C4-C5-O6 -171°; O6-C7-O8-C9 168°; C7-O8-C9-F10 -62°, 0.88
4: O1-C2-O3-H13 0°; O1-C2-C4-C5 17°; C2-C4-C5-O6 88°; O6-C7-O8-C9 170°; C7-O8-C9-F10 -178°, 1.17
5: O1-C2-O3-H13 -1°; O1-C2-C4-C5 171°; C2-C4-C5-O6 -158°; O6-C7-O8-C9 -93°; C7-O8-C9-F10 56°, 1.39